# Calculated proton affinities (isolated molecules, 298.15 K, machine-learned potential, ±0.5 kcal/mol)

## O=C1C=CCC(Cc2ccccc2)C1

ion formed: atom | proton affinity (kcal/mol)
[OH+]=C1C=CCC(Cc2ccccc2)C1: O | 208.9

## N#CCC1C=CCCC1[N+](=O)[O-]

[NH+]#CCC1C=CCCC1[N+](=O)[O-]: N | 192.0

## NC(CC(F)F)N=O

[NH3+]C(CC(F)F)N=O: N | 206.6